A relaxed molecule, computed positions (Å). Atoms in the order of the SMILES, hydrogens last

**ClCCSCc1cccs1**

| atom | x (Å) | y (Å) | z (Å) |
| --- | --- | --- | --- |
| Cl1 | 0.350 | -0.650 | -3.282 |
| C2 | -0.760 | -0.285 | -1.923 |
| C3 | -0.992 | -1.539 | -1.106 |
| S4 | -2.103 | -1.242 | 0.292 |
| C5 | -0.888 | -0.864 | 1.593 |
| C6 | 0.023 | 0.270 | 1.275 |
| C7 | 1.335 | 0.190 | 0.897 |
| C8 | 1.898 | 1.455 | 0.568 |
| C9 | 0.997 | 2.471 | 0.707 |
| S10 | -0.530 | 1.899 | 1.233 |
| H11 | -1.687 | 0.078 | -2.357 |
| H12 | -0.296 | 0.502 | -1.340 |
| H13 | -1.455 | -2.308 | -1.721 |
| H14 | -0.048 | -1.932 | -0.731 |
| H15 | -1.490 | -0.667 | 2.480 |
| H16 | -0.292 | -1.756 | 1.783 |
| H17 | 1.876 | -0.744 | 0.848 |
| H18 | 2.916 | 1.601 | 0.245 |
| H19 | 1.150 | 3.523 | 0.537 |